Calculated conformers (isolated molecules, atoms numbered as in the SMILES, hydrogens last, ±0.4 kJ/mol):

FC(F)(F)Oc1nc(NO/C=C/c2cccc3c2NCS3)ns1:

| conformer | shape | ΔE (kJ/mol) |
| --- | --- | --- |
| 1 | F1-C2-O5-C6 -62°; C2-O5-C6-N7 2°; N7-C8-N9-O10 -153°; C8-N9-O10-C11 -89°; N9-O10-C11-C12 171° | 0.0 |
| 2 | F1-C2-O5-C6 -60°; C2-O5-C6-N7 -2°; N7-C8-N9-O10 -45°; C8-N9-O10-C11 101°; N9-O10-C11-C12 -145° | 0.6 |
| 3 | F1-C2-O5-C6 -63°; C2-O5-C6-N7 5°; N7-C8-N9-O10 -156°; C8-N9-O10-C11 -101°; N9-O10-C11-C12 168° | 4.6 |
| 4 | F1-C2-O5-C6 -61°; C2-O5-C6-N7 0°; N7-C8-N9-O10 154°; C8-N9-O10-C11 107°; N9-O10-C11-C12 169° | 5.8 |

C#Cc1cc(C(C)=O)on1:

| conformer | shape | ΔE (kJ/mol) |
| --- | --- | --- |
| 1 | C4-C5-C6-C7 -180° | 0.0 |
| 2 | C4-C5-C6-C7 0° | 8.9 |

15
C#Cc1cc(C(C)=O)on1 conformer 1, 0.0 kJ/mol
C -2.6000 2.0674 2.7307
C -1.9844 1.4293 1.9152
C -1.2150 0.6955 0.9696
C 0.1948 0.7074 0.7973
C 0.3922 -0.1581 -0.2272
C 1.6262 -0.6088 -0.9157
C 1.4652 -1.5891 -2.0393
O 2.6944 -0.1715 -0.5482
O -0.7887 -0.6573 -0.6464
N -1.8056 -0.1162 0.1122
H -3.1544 2.6232 3.4456
H 0.9338 1.2648 1.3409
H 0.8124 -1.1727 -2.8057
H 0.9882 -2.4980 -1.6739
H 2.4409 -1.8160 -2.4551

15
C#Cc1cc(C(C)=O)on1 conformer 2, 8.9 kJ/mol
C 1.8016 -1.4816 3.3995
C 1.0481 -1.2750 2.4825
C 0.1880 -0.9946 1.3846
C 0.3696 -0.0277 0.3591
C -0.7327 -0.1816 -0.4194
C -1.1866 0.4993 -1.6581
C -0.2821 1.5802 -2.1832
O -2.2241 0.1824 -2.1914
O -1.5170 -1.1514 0.0813
N -0.9362 -1.6637 1.2189
H 2.4558 -1.6751 4.2132
H 1.1881 0.6570 0.2380
H 0.7033 1.1711 -2.4058
H -0.1564 2.3630 -1.4354
H -0.7193 1.9976 -3.0839